**Isomers of C5H8O4S2 (computed, gas phase, 298.15 K, ±0.9 kJ/mol)**

isomer	enthalpy above the lowest of these (kJ/mol)
CS(=O)(=O)[C@H]1C[C@@H](S)C(=O)O1	5
CS(=O)(=O)[C@H]1C[C@H](S)C(=O)O1	0